Bond dissociation enthalpies, computed (gas phase, 298.15 K, some bonds left out, from a machine-learned potential, ±1.8 kJ/mol)

C=C(C)C#N

{"bond": "C-H", "radicals_formed": "[CH2]C(=C)C#N + [H]", "bond_dissociation_enthalpy_kj_per_mol": 374}
{"bond": "C-C", "radicals_formed": "C=[C]C#N + [CH3]", "bond_dissociation_enthalpy_kj_per_mol": 410}
{"bond": "C-H", "radicals_formed": "[CH]=C(C)C#N + [H]", "bond_dissociation_enthalpy_kj_per_mol": 475}
{"bond": "C-C", "radicals_formed": "C=[C]C + [C]#N", "bond_dissociation_enthalpy_kj_per_mol": 541}

O=NC(CF)CCF

{"bond": "C-N", "radicals_formed": "[N]=O + FC[CH]CCF", "bond_dissociation_enthalpy_kj_per_mol": 162}
{"bond": "C-C", "radicals_formed": "O=N[CH]CCF + [CH2]F", "bond_dissociation_enthalpy_kj_per_mol": 251}
{"bond": "C-C", "radicals_formed": "O=N[CH]CF + [CH2]CF", "bond_dissociation_enthalpy_kj_per_mol": 255}
{"bond": "C-H", "radicals_formed": "O=N[C](CF)CCF + [H]", "bond_dissociation_enthalpy_kj_per_mol": 293}
{"bond": "C-H", "radicals_formed": "O=NC(CF)C[CH]F + [H]", "bond_dissociation_enthalpy_kj_per_mol": 418}
{"bond": "C-F", "radicals_formed": "[CH2]CC(CF)N=O + [F]", "bond_dissociation_enthalpy_kj_per_mol": 471}